Deprotonation enthalpies of CS(=O)(=O)C=CCc1ccccc1 (calculated, isolated molecules, 298.15 K, machine-learned potential, ±0.02 eV):

ion formed: atom, deprotonation enthalpy (eV)
[CH2-]S(=O)(=O)C=CCc1ccccc1: C, 15.778